## Calculated isomers (gas phase, 298.15 K)

### C7H13O2PS (±0.009 eV)

| isomer | relative enthalpy (eV) |
| --- | --- |
| CP(C)/C=C/C(=O)C[S@](C)=O | 0.000 |
| CP(C)/C=C\C(=O)C[S@](C)=O | 0.103 |

### C7H11FO3 (±0.009 eV)

| isomer | relative enthalpy (eV) |
| --- | --- |
| COC[C@H]1COC(=O)[C@@H]1CF | 0.000 |
| COC[C@H]1COC(=O)[C@H]1CF | 0.038 |

### C11H12OS (±0.01 eV)

| isomer | relative enthalpy (eV) |
| --- | --- |
| O=C(/C=C/Cc1ccccc1)CS | 0.000 |
| O=C(/C=C\Cc1ccccc1)CS | 0.059 |

### C13H17NS (±0.011 eV)

| isomer | relative enthalpy (eV) |
| --- | --- |
| C=C[C@H](Cc1ccccc1)S/C=C\CN | 0.000 |
| C=C[C@H](Cc1ccccc1)S/C=C/CN | 0.031 |

### C5H13BO3Si (±0.009 eV)

| isomer | relative enthalpy (eV) |
| --- | --- |
| C[Si](C)(C)[C@H]1O[C@@H]1B(O)O | 0.000 |
| C[Si](C)(C)[C@H]1O[C@H]1B(O)O | 0.105 |

### C6H12N2OSi (±0.02 eV)

| isomer | relative enthalpy (eV) |
| --- | --- |
| C#CNC(=O)N[Si](C)(C)C | 0.000 |
| C[Si](C)(C)c1cc(O)n[nH]1 | 0.096 |
| CN(C[SiH3])C(=O)CCC#N | 1.210 |
| CC#CCNC(=O)[C@H](N)[SiH3] | 2.413 |